Bonds broken and formed (calculated, isolated molecules, 298.15 K, bond dissociation enthalpies in kcal/mol, from a machine-learned potential, ±0.5 kcal/mol)

CC(C)(CCl)C(F)(F)F + hydrogen ([H][H]) → CC(C)CCl + fluoroform (FC(F)F): ΔH -2.6 kcal/mol
  broken: C-C in CC(C)(CCl)C(F)(F)F 94.8, H-H in hydrogen ([H][H]) 104.1
  formed: C-H in CC(C)CCl 94.9, C-H in fluoroform (FC(F)F) 106.6

CC(C)(CCl)C(N)=O + chloromethane (CCl) → CC(C)(C)C(N)=O + dichloromethane (ClCCl): ΔH 4.6 kcal/mol
  broken: C-C in CC(C)(CCl)C(N)=O 80.0, C-Cl in chloromethane (CCl) 83.6
  formed: C-C in CC(C)(C)C(N)=O 80.2, C-Cl in dichloromethane (ClCCl) 78.8

CC(C)(CCl)C1CC1 + hydrogen peroxide (OO) → CC(C)(O)CCl + hydroxycyclopropane (OC1CC1): ΔH -54.4 kcal/mol
  broken: C-C in CC(C)(CCl)C1CC1 93.0, O-O in hydrogen peroxide (OO) 50.1
  formed: C-O in CC(C)(O)CCl 94.8, C-O in hydroxycyclopropane (OC1CC1) 102.7

CC(C)(CCl)[N+](=O)[O-] + hydrogen fluoride (F) → fluoromethane (CF) + CC(CCl)[N+](=O)[O-]: ΔH 17.4 kcal/mol
  broken: C-C in CC(C)(CCl)[N+](=O)[O-] 85.7, F-H in hydrogen fluoride (F) 136.3
  formed: C-F in fluoromethane (CF) 110.3, C-H in CC(CCl)[N+](=O)[O-] 94.3

CC(C)(CF)C(=O)O + hydrogen ([H][H]) → CC(CF)C(=O)O + methane (C): ΔH -10.5 kcal/mol
  broken: C-C in CC(C)(CF)C(=O)O 81.8, H-H in hydrogen ([H][H]) 104.1
  formed: C-H in CC(CF)C(=O)O 91.7, C-H in methane (C) 104.7